# Effects of one substituent (calculated, isolated molecules, 298.15 K, ±0.5 kcal/mol)

## Bond dissociation enthalpy

substituent: molecule, product, bond dissociation enthalpy (kcal/mol)
aminomethyl: CC(=O)c1ccc(CN)cn1, CC(=O)c1[c]cc(CN)cn1 + [H], 114.2
dimethylamino: CC(=O)c1ccc(N(C)C)cn1, CC(=O)c1[c]cc(N(C)C)cn1 + [H], 114.3
methoxy: COc1ccc(C(C)=O)nc1, COc1c[c]c(C(C)=O)nc1 + [H], 114.4
tert-butyl: CC(=O)c1ccc(C(C)(C)C)cn1, CC(=O)c1[c]cc(C(C)(C)C)cn1 + [H], 114.5
amino: CC(=O)c1ccc(N)cn1, CC(=O)c1[c]cc(N)cn1 + [H], 114.6
isopropyl: CC(=O)c1ccc(C(C)C)cn1, CC(=O)c1[c]cc(C(C)C)cn1 + [H], 114.7
methylthio: CSc1ccc(C(C)=O)nc1, CSc1c[c]c(C(C)=O)nc1 + [H], 114.7
cyclopropyl: CC(=O)c1ccc(C2CC2)cn1, CC(=O)c1[c]cc(C2CC2)cn1 + [H], 114.7
methyl: CC(=O)c1ccc(C)cn1, CC(=O)c1[c]cc(C)cn1 + [H], 114.7
ethyl: CCc1ccc(C(C)=O)nc1, CCc1c[c]c(C(C)=O)nc1 + [H], 114.7
benzyl: CC(=O)c1ccc(Cc2ccccc2)cn1, CC(=O)c1[c]cc(Cc2ccccc2)cn1 + [H], 114.8
acetamido: CC(=O)Nc1ccc(C(C)=O)nc1, CC(=O)Nc1c[c]c(C(C)=O)nc1 + [H], 114.8
hydroxy: CC(=O)c1ccc(O)cn1, CC(=O)c1[c]cc(O)cn1 + [H], 114.8
phenyl: CC(=O)c1ccc(-c2ccccc2)cn1, CC(=O)c1[c]cc(-c2ccccc2)cn1 + [H], 114.9
vinyl: C=Cc1ccc(C(C)=O)nc1, C=Cc1c[c]c(C(C)=O)nc1 + [H], 114.9
hydroxymethyl: CC(=O)c1ccc(CO)cn1, CC(=O)c1[c]cc(CO)cn1 + [H], 114.9
acetoxy: CC(=O)Oc1ccc(C(C)=O)nc1, CC(=O)Oc1c[c]c(C(C)=O)nc1 + [H], 114.9
bromo: CC(=O)c1ccc(Br)cn1, CC(=O)c1[c]cc(Br)cn1 + [H], 115.0
H: CC(=O)c1ccccn1, CC(=O)c1[c]cccn1 + [H], 115.0
mercapto: CC(=O)c1ccc(S)cn1, CC(=O)c1[c]cc(S)cn1 + [H], 115.0
fluoro: CC(=O)c1ccc(F)cn1, CC(=O)c1[c]cc(F)cn1 + [H], 115.0
chloro: CC(=O)c1ccc(Cl)cn1, CC(=O)c1[c]cc(Cl)cn1 + [H], 115.0
acetyl: CC(=O)c1ccc(C(C)=O)nc1, CC(=O)c1c[c]c(C(C)=O)nc1 + [H], 115.1
ethynyl: C#Cc1ccc(C(C)=O)nc1, C#Cc1c[c]c(C(C)=O)nc1 + [H], 115.1
carbamoyl: CC(=O)c1ccc(C(N)=O)cn1, CC(=O)c1[c]cc(C(N)=O)cn1 + [H], 115.3
formyl: CC(=O)c1ccc(C=O)cn1, CC(=O)c1[c]cc(C=O)cn1 + [H], 115.3
methoxycarbonyl: COC(=O)c1ccc(C(C)=O)nc1, COC(=O)c1c[c]c(C(C)=O)nc1 + [H], 115.3
carboxy: CC(=O)c1ccc(C(=O)O)cn1, CC(=O)c1[c]cc(C(=O)O)cn1 + [H], 115.4
methylsulfonyl: CC(=O)c1ccc(S(C)(=O)=O)cn1, CC(=O)c1[c]cc(S(C)(=O)=O)cn1 + [H], 115.6
trifluoromethyl: CC(=O)c1ccc(C(F)(F)F)cn1, CC(=O)c1[c]cc(C(F)(F)F)cn1 + [H], 115.7
cyano: CC(=O)c1ccc(C#N)cn1, CC(=O)c1[c]cc(C#N)cn1 + [H], 115.7
nitro: CC(=O)c1ccc([N+](=O)[O-])cn1, CC(=O)c1[c]cc([N+](=O)[O-])cn1 + [H], 115.8

## Proton affinity

substituent: molecule, product, proton affinity (kcal/mol)
difluoromethyl: O=C(Cc1cccs1)C(F)F, [OH+]=C(Cc1cccs1)C(F)F, 187.9
H: O=CCc1cccs1, [OH+]=CCc1cccs1, 192.1
chloromethyl: O=C(CCl)Cc1cccs1, [OH+]=C(CCl)Cc1cccs1, 195.5
mercapto: O=C(S)Cc1cccs1, [OH+]=C(S)Cc1cccs1, 199.5
acetoxy: CC(=O)OC(=O)Cc1cccs1, CC(=O)OC(=[OH+])Cc1cccs1, 200.2
hydroxymethyl: O=C(CO)Cc1cccs1, OCC(=[OH+])Cc1cccs1, 200.8
methoxy: COC(=O)Cc1cccs1, COC(=[OH+])Cc1cccs1, 204.0
carboxymethyl: O=C(O)CC(=O)Cc1cccs1, O=C(O)CC(=[OH+])Cc1cccs1, 205.7
dimethylphosphino: CP(C)C(=O)Cc1cccs1, CP(C)C(=[OH+])Cc1cccs1, 206.2
2-hydroxyethyl: O=C(CCO)Cc1cccs1, OCCC(=[OH+])Cc1cccs1, 208.6
2-oxopropyl: CC(=O)CC(=O)Cc1cccs1, CC(=O)CC(=[OH+])Cc1cccs1, 208.8
phenyl: O=C(Cc1cccs1)c1ccccc1, [OH+]=C(Cc1cccs1)c1ccccc1, 212.0
4-methoxyphenyl: COc1ccc(C(=O)Cc2cccs2)cc1, COc1ccc(C(=[OH+])Cc2cccs2)cc1, 213.8
4-aminophenyl: Nc1ccc(C(=O)Cc2cccs2)cc1, Nc1ccc(C(=[OH+])Cc2cccs2)cc1, 224.4